## Calculated vibrations of C#Cc1cc(OC(C)=O)cc(N(C)C)c1, C12H13NO2 (isolated molecules, harmonic)

Vibrational wavenumbers, cm⁻¹: 25, 52, 58, 78, 83, 115, 132, 146, 172, 191, 255, 270, 292, 314, 365, 377, 398, 448, 488, 537, 563, 585, 588, 614, 623, 630, 659, 689, 724, 843, 856, 864, 882, 908, 991, 1002, 1033, 1052, 1070, 1087, 1136, 1155, 1158, 1187, 1252, 1261, 1267, 1314, 1347, 1397, 1409, 1450, 1474, 1481, 1485, 1487, 1497, 1499, 1518, 1522, 1540, 1631, 1654, 1820, 2166, 2989, 2996, 3067, 3087, 3092, 3136, 3143, 3146, 3183, 3225, 3234, 3246, 3462
Zero-point energy: 140.3 kcal/mol
Entropy at 298.15 K (vibrations below 60 cm^-1 counted as 60): 526.1 J/(mol K)
Rotational constants (GHz): 0.688, 0.451, 0.285